**Conformers, calculated (isolated molecules, atoms numbered as in the SMILES, hydrogens last, machine-learned potential, ±0.4 kJ/mol)**

C#Cc1ccc(C)c(OC(F)(F)F)c1C(C)(C)N(C)C:

conformer	shape	relative energy (kJ/mol)
1	C6-C8-O9-C10 -88°; C8-O9-C10-F11 67°; C8-C14-C15-C16 -111°; C14-C15-N18-C19 -72°	0.0
2	C6-C8-O9-C10 80°; C8-O9-C10-F11 13°; C8-C14-C15-C16 -62°; C14-C15-N18-C19 -163°	3.5
3	C6-C8-O9-C10 -80°; C8-O9-C10-F11 -132°; C8-C14-C15-C16 21°; C14-C15-N18-C19 156°	6.5

CC(=O)O[C@H](CCCO)P(C)C:

conformer	shape	relative energy (kJ/mol)
1	C1-C2-O4-C5 180°; C2-O4-C5-C6 -80°; O4-C5-C6-C7 150°; C5-C6-C7-C8 -62°; C6-C7-C8-O9 -56°; hydrogen bond O9-H···O3 1.96 Å	0.0
2	C1-C2-O4-C5 -178°; C2-O4-C5-C6 -130°; O4-C5-C6-C7 65°; C5-C6-C7-C8 -178°; C6-C7-C8-O9 61°	0.9
3	C1-C2-O4-C5 180°; C2-O4-C5-C6 -129°; O4-C5-C6-C7 64°; C5-C6-C7-C8 178°; C6-C7-C8-O9 -62°	3.3
4	C1-C2-O4-C5 -180°; C2-O4-C5-C6 -85°; O4-C5-C6-C7 169°; C5-C6-C7-C8 -178°; C6-C7-C8-O9 179°	5.5
5	C1-C2-O4-C5 180°; C2-O4-C5-C6 -89°; O4-C5-C6-C7 180°; C5-C6-C7-C8 -58°; C6-C7-C8-O9 -170°	5.7

C=CCNCS:

conformer	shape	relative energy (kJ/mol)
1	C1-C2-C3-N4 -123°; C2-C3-N4-C5 66°; C3-N4-C5-S6 62°; N4-C5-S6-H15 -80°	0.0
2	C1-C2-C3-N4 -121°; C2-C3-N4-C5 69°; C3-N4-C5-S6 60°; N4-C5-S6-H15 75°	1.0
3	C1-C2-C3-N4 122°; C2-C3-N4-C5 175°; C3-N4-C5-S6 64°; N4-C5-S6-H15 -76°	1.3
4	C1-C2-C3-N4 -122°; C2-C3-N4-C5 -178°; C3-N4-C5-S6 -175°; N4-C5-S6-H15 -58°	8.2
5	C1-C2-C3-N4 126°; C2-C3-N4-C5 -72°; C3-N4-C5-S6 -173°; N4-C5-S6-H15 -61°	8.6